**Enthalpies of homolysis of NC(=O)c1ccc2c(c1)CSCS2, calculated (gas phase, 298.15 K, from a machine-learned potential, ±2 kJ/mol)**

bond: radicals formed | enthalpy of homolysis (kJ/mol)
C-H: NC(=O)c1ccc2c(c1)[CH]SCS2 + hydrogen atom, [H] | 335
C-H: NC(=O)c1ccc2c(c1)CS[CH]S2 + hydrogen atom, [H] | 360
C-N: amino radical, [NH2] + O=[C]c1ccc2c(c1)CSCS2 | 409
C-C: N[C]=O + [c]1ccc2c(c1)CSCS2 | 422
N-H: [NH]C(=O)c1ccc2c(c1)CSCS2 + hydrogen atom, [H] | 461
C-H: NC(=O)c1[c]c2c(cc1)SCSC2 + hydrogen atom, [H] | 463
C-H: NC(=O)c1[c]cc2c(c1)CSCS2 + hydrogen atom, [H] | 465
C-H: NC(=O)c1c[c]c2c(c1)CSCS2 + hydrogen atom, [H] | 474